Calculated bond dissociation enthalpies of O=C(CC1CC1)NC[N+](=O)[O-] (isolated molecules, 298.15 K, ±0.5 kcal/mol)

bond,radicals formed,bond dissociation enthalpy (kcal/mol)
C-N,[CH2]NC(=O)CC1CC1 + O=[N+][O-],55.9
C-C,O=[C]NC[N+](=O)[O-] + [CH2]C1CC1,88.8
C-H,O=C(CC1CC1)N[CH][N+](=O)[O-] + [H],89.1
C-H,O=C([CH]C1CC1)NC[N+](=O)[O-] + [H],91.2
C-C,[CH2]C(=O)NC[N+](=O)[O-] + [CH]1CC1,96.1
C-N,O=[C]CC1CC1 + [NH]C[N+](=O)[O-],97.1
C-N,[NH]C(=O)CC1CC1 + [CH2][N+](=O)[O-],98.1
C-H,O=C(C[C]1CC1)NC[N+](=O)[O-] + [H],106.4
C-H,O=C(CC1[CH]C1)NC[N+](=O)[O-] + [H],109.3
N-H,O=C(CC1CC1)[N]C[N+](=O)[O-] + [H],111.1